**Reaction enthalpies from bond strengths, computed (isolated molecules, 298.15 K, bond dissociation enthalpies in kJ/mol, ±2 kJ/mol)**

CC(=O)Oc1cccc(C(=O)CC(C)C)c1 + hydrogen sulfide, S → CC(C)CC(=O)c1cccc(S)c1 + acetic acid, CC(=O)O
Broken: C-O in CC(=O)Oc1cccc(C(=O)CC(C)C)c1 417.9, S-H in hydrogen sulfide, S 380.5
Formed: C-S in CC(C)CC(=O)c1cccc(S)c1 367.1, O-H in acetic acid, CC(=O)O 457.3
ΔH = 798.4 - 824.4 = -26.0 kJ/mol

O=C(OCCO)c1cccc(S)c1 + hydrogen bromide, Br → O=C(OCCO)c1cccc(Br)c1 + hydrogen sulfide, S
Broken: C-S in O=C(OCCO)c1cccc(S)c1 366.7, Br-H in hydrogen bromide, Br 364.7
Formed: C-Br in O=C(OCCO)c1cccc(Br)c1 342.2, S-H in hydrogen sulfide, S 380.5
ΔH = 731.4 - 722.7 = 8.7 kJ/mol

CS(=O)(=O)C=CCCl + chlorine, ClCl → hydrogen chloride, Cl + O=S(=O)(C=CCCl)CCl
Broken: H-C in CS(=O)(=O)C=CCCl 436.6, Cl-Cl in chlorine, ClCl 242.0
Formed: H-Cl in hydrogen chloride, Cl 431.1, C-Cl in O=S(=O)(C=CCCl)CCl 342.4
ΔH = 678.6 - 773.5 = -94.9 kJ/mol